## Vibrations, computed (gas phase, harmonic)

### N#C[C@]1(CNc2csnn2)CC[C@@H](C=O)C1, C10H12N4OS

Vibrational wavenumbers, cm⁻¹: 38, 48, 54, 74, 108, 133, 151, 182, 205, 236, 288, 309, 330, 361, 380, 465, 519, 543, 550, 560, 580, 605, 640, 685, 689, 723, 747, 757, 818, 825, 868, 882, 901, 926, 939, 972, 987, 1019, 1032, 1055, 1103, 1116, 1137, 1147, 1203, 1204, 1213, 1254, 1270, 1277, 1308, 1321, 1347, 1357, 1383, 1396, 1398, 1418, 1487, 1494, 1495, 1507, 1514, 1611, 1766, 2280, 2941, 3053, 3060, 3062, 3074, 3080, 3106, 3129, 3135, 3138, 3262, 3576
Zero-point energy: 573 kJ/mol
Entropy at 298.15 K (vibrations below 60 cm^-1 counted as 60): 509.2 J/(mol K)
Rotational constants (GHz): 0.785, 0.348, 0.286

### FC(F)(F)Oc1nc(CCl)nc2nccnc12, C8H4ClF3N4O

Vibrational wavenumbers, cm⁻¹: 29, 44, 61, 71, 109, 132, 180, 214, 243, 281, 316, 353, 431, 459, 476, 520, 534, 567, 585, 621, 626, 678, 703, 717, 755, 802, 820, 856, 882, 894, 928, 976, 1002, 1004, 1066, 1139, 1179, 1210, 1219, 1256, 1268, 1290, 1298, 1362, 1365, 1416, 1434, 1476, 1499, 1514, 1599, 1613, 1653, 3114, 3174, 3192, 3194
Zero-point energy: 337 kJ/mol
Entropy at 298.15 K (vibrations below 60 cm^-1 counted as 60): 494.0 J/(mol K)
Rotational constants (GHz): 0.449, 0.394, 0.226